Enthalpies of isomers, calculated (gas phase, 298.15 K, machine-learned potential, ±0.4 kcal/mol):

C13H19F3OS3

isomer: relative enthalpy (kcal/mol)
- FC(F)(F)[C@H]1CO[C@@H]2C[C@H](SC3CCSCC3)SC[C@H]21: 1.4
- FC(F)(F)[C@H]1CO[C@H]2C[C@@H](SC3CCSCC3)SC[C@@H]12: 0.9
- FC(F)(F)[C@H]1CO[C@H]2C[C@@H](SC3CCSCC3)SC[C@H]12: 0.0

C8H8N2O2

- O=[N+]([O-])N/C=C\c1ccccc1: 78.9
- O=[N+]([O-])C/C=C/c1ccncc1: 71.7
- O=[N+]([O-])C/N=C/c1ccccc1: 68.8
- N/C=C/c1ccc([N+](=O)[O-])cc1: 62.9
- Nc1ccc(/C=C/[N+](=O)[O-])cc1: 62.5
- O=C(O)C/N=C/c1ccncc1: 0.0